## Conformers of C(=N/[C@H]1C[C@H]2CNCC[C@@H]21)/NNc1nnns1 (computed, gas phase, atoms numbered as in the SMILES, hydrogens last, ±0.4 kJ/mol)

conformer	shape	ΔE (kJ/mol)
1	C1-N2-C3-C4 -175°; N2-C1-N11-N12 -162°; C1-N11-N12-C13 -132°; N11-N12-C13-N14 -163°; C4 on C5 equatorial; C3 on C10 equatorial	0.00
2	C1-N2-C3-C4 -180°; N2-C1-N11-N12 167°; C1-N11-N12-C13 -89°; N11-N12-C13-N14 10°; C4 on C5 equatorial; C3 on C10 equatorial	1.34
3	C1-N2-C3-C4 72°; N2-C1-N11-N12 -163°; C1-N11-N12-C13 95°; N11-N12-C13-N14 -11°; C4 on C5 equatorial; C3 on C10 equatorial	4.87
4	C1-N2-C3-C4 167°; N2-C1-N11-N12 21°; C1-N11-N12-C13 -102°; N11-N12-C13-N14 165°; C4 on C5 equatorial; C3 on C10 equatorial	4.87
5	C1-N2-C3-C4 93°; N2-C1-N11-N12 -31°; C1-N11-N12-C13 106°; N11-N12-C13-N14 -164°; C4 on C5 equatorial; C3 on C10 equatorial	7.15